Dissociation curves, calculated (isolated molecules, molecules kept rigid in the shapes that they have in contact, zero with the same shapes far apart, from a machine-learned potential, ±0.4 kJ/mol):

C[C@@H](Cl)C=O and CCO, O···H:

distance (Å): energy (kJ/mol)
1.58: -12
1.78: -26
1.98: -29
2.18: -28
2.38: -24
2.68: -19
2.98: -14
3.48: -8
3.98: -5
4.98: -2
5.98: -1
7.98: 0

N/C=C/CO and F, O···H:

1.25: -5
1.45: -40
1.65: -47
1.85: -43
2.05: -37
2.35: -27
2.65: -20
3.15: -12
3.65: -8
4.65: -4
5.65: -2
7.65: -1

COC and NC(N)=O, O···H:

1.69: -20
1.89: -32
2.09: -34
2.29: -33
2.49: -29
2.79: -24
3.09: -19
3.59: -12
4.09: -8
5.09: -4
6.09: -2
8.09: -1